# Bonds broken and formed (computed, isolated molecules, 298.15 K, bond dissociation enthalpies in kJ/mol, from a machine-learned potential, ±3 kJ/mol)

NCc1ccc2ccc(C(F)(F)F)nc2c1 + hydrogen sulfide, S → NCc1ccc2ccc(S)nc2c1 + fluoroform, FC(F)F; broken C-C in NCc1ccc2ccc(C(F)(F)F)nc2c1 431.6, S-H in hydrogen sulfide, S 380.5; formed C-S in NCc1ccc2ccc(S)nc2c1 353.9, C-H in fluoroform, FC(F)F 446.1; ΔH 812.1 - 800.0 = 12.1 kJ/mol